**Calculated bonds broken and formed (gas phase, 298.15 K, bond dissociation enthalpies in kJ/mol, from a machine-learned potential, ±2 kJ/mol)**

O=C(CCc1ccccc1)NCC(F)(F)F + C -> CCC(=O)NCC(F)(F)F + Cc1ccccc1; broken C-C in O=C(CCc1ccccc1)NCC(F)(F)F 316.6, C-H in C 438.0; formed C-C in CCC(=O)NCC(F)(F)F 362.6, C-H in Cc1ccccc1 374.7; ΔH 754.6 - 737.3 = 17.3 kJ/mol

O=C(CCl)NCBr + Br -> ClCBr + O=CNCBr; broken C-C in O=C(CCl)NCBr 362.0, Br-H in Br 364.7; formed C-Br in ClCBr 270.5, C-H in O=CNCBr 394.5; ΔH 726.7 - 665.0 = 61.7 kJ/mol